**Acidities (calculated, isolated molecules, 298.15 K, ±0.5 kcal/mol)**

**COC(=O)CNC(=O)c1cccc(S)c1**

| ion formed | atom | deprotonation enthalpy (kcal/mol) |
| --- | --- | --- |
| COC(=O)CNC(=O)c1cccc([S-])c1 | S | 334.0 |
| COC(=O)C[N-]C(=O)c1cccc(S)c1 | N | 346.4 |
| COC(=O)[CH-]NC(=O)c1cccc(S)c1 | C | 354.3 |

**NCC(=O)NC[SiH3]**

| ion formed | atom | deprotonation enthalpy (kcal/mol) |
| --- | --- | --- |
| NCC(=O)[N-]C[SiH3] | N | 352.3 |
| N[CH-]C(=O)NC[SiH3] | C | 374.1 |

**OCc1cc(-c2ccccc2)oc1CO**

| ion formed | atom | deprotonation enthalpy (kcal/mol) |
| --- | --- | --- |
| [O-]Cc1oc(-c2ccccc2)cc1CO | O | 349.3 |

**Cc1cc2cccc(Cc3ccccc3)c2[nH]1**

| ion formed | atom | deprotonation enthalpy (kcal/mol) |
| --- | --- | --- |
| Cc1cc2cccc(Cc3ccccc3)c2[n-]1 | N | 347.2 |

**CC(O[N+](=O)[O-])C(=O)O**

| ion formed | atom | deprotonation enthalpy (kcal/mol) |
| --- | --- | --- |
| CC(O[N+](=O)[O-])C(=O)[O-] | O | 330.5 |

**CN(C)c1cccc(OCCO)c1**

| ion formed | atom | deprotonation enthalpy (kcal/mol) |
| --- | --- | --- |
| CN(C)c1cccc(OCC[O-])c1 | O | 365.1 |

**C#CCSCC#C**

| ion formed | atom | deprotonation enthalpy (kcal/mol) |
| --- | --- | --- |
| [C-]#CCSCC#C | C | 370.6 |

**COC(=O)C(C)(C)CC(=O)O**

| ion formed | atom | deprotonation enthalpy (kcal/mol) |
| --- | --- | --- |
| COC(=O)C(C)(C)CC(=O)[O-] | O | 339.7 |
| COC(=O)C(C)(C)[CH-]C(=O)O | C | 363.5 |

**CC(=NO)[N+](=O)[O-]**

| ion formed | atom | deprotonation enthalpy (kcal/mol) |
| --- | --- | --- |
| CC(=N[O-])[N+](=O)[O-] | O | 335.0 |